Bonds broken and formed, calculated (gas phase, 298.15 K, bond dissociation enthalpies in kJ/mol, ±2 kJ/mol)

O=[N+]([O-])Oc1cccc(CF)c1 + N -> N[N+](=O)[O-] + Oc1cccc(CF)c1; broken N-O in O=[N+]([O-])Oc1cccc(CF)c1 74.9, N-H in N 448.6; formed N-N in N[N+](=O)[O-] 215.4, O-H in Oc1cccc(CF)c1 369.7; ΔH 523.5 - 585.1 = -61.6 kJ/mol

OB(O)Cc1cccc(CF)c1 + C -> CCc1cccc(CB(O)O)c1 + F; broken C-F in OB(O)Cc1cccc(CF)c1 414.3, C-H in C 438.0; formed C-C in CCc1cccc(CB(O)O)c1 324.6, F-H in F 570.3; ΔH 852.3 - 894.9 = -42.6 kJ/mol